Reaction enthalpies from bond strengths (computed, gas phase, 298.15 K, bond dissociation enthalpies in kJ/mol, ±3 kJ/mol)

Cc1ccc(C(O)C=CC(=O)O)cc1 + CCl -> CC(O)C=CC(=O)O + Cc1ccc(Cl)cc1: ΔH -5 kJ/mol
  broken: C-C in Cc1ccc(C(O)C=CC(=O)O)cc1 311, C-Cl in CCl 350
  formed: C-C in CC(O)C=CC(=O)O 259, C-Cl in Cc1ccc(Cl)cc1 407

Cc1ccc(C(O)C=CCO)cc1 + S -> Cc1ccc(S)cc1 + OCC=CCO: ΔH 31 kJ/mol
  broken: C-C in Cc1ccc(C(O)C=CCO)cc1 337, S-H in S 380
  formed: C-S in Cc1ccc(S)cc1 367, C-H in OCC=CCO 319

N#Cc1ccc(C=CC(O)CN)cc1 + S -> NS + CC(O)C=Cc1ccc(C#N)cc1: ΔH 45 kJ/mol
  broken: N-C in N#Cc1ccc(C=CC(O)CN)cc1 374, S-H in S 380
  formed: N-S in NS 279, C-H in CC(O)C=Cc1ccc(C#N)cc1 430